Enthalpies of homolysis, calculated (gas phase, 298.15 K, some bonds left out, from a machine-learned potential, ±2 kJ/mol):

**NC1CCCC(S)C1**

bond: radicals formed, enthalpy of homolysis (kJ/mol)
C-S: NC1C[CH]CCC1 + [SH] (sulfanyl radical), 313
C-N: [NH2] (amino radical) + SC1C[CH]CCC1, 362
S-H: NC1CCCC([S])C1 + [H] (hydrogen atom), 367
C-H: N[C]1CCCC(S)C1 + [H] (hydrogen atom), 380
C-H: NC1CCC[C](S)C1 + [H] (hydrogen atom), 390
C-H: NC1C[CH]CC(S)C1 + [H] (hydrogen atom), 414
C-H: NC1CC[CH]C(S)C1 + [H] (hydrogen atom), 415
C-H: NC1[CH]CCC(S)C1 + [H] (hydrogen atom), 419
C-H: NC1[CH]C(S)CCC1 + [H] (hydrogen atom), 419
N-H: [NH]C1CCCC(S)C1 + [H] (hydrogen atom), 421

**NCC1CCCC(N)C1**

C-C: [CH2]N + NC1C[CH]CCC1, 340
C-N: [NH2] (amino radical) + [CH2]C1CCCC(N)C1, 358
C-N: NCC1C[CH]CCC1 + [NH2] (amino radical), 363
C-H: NCC1CCC[C](N)C1 + [H] (hydrogen atom), 381
C-H: N[CH]C1CCCC(N)C1 + [H] (hydrogen atom), 386
C-H: NC[C]1CCCC(N)C1 + [H] (hydrogen atom), 408
C-H: NCC1C[CH]CC(N)C1 + [H] (hydrogen atom), 414
C-H: NCC1[CH]CCC(N)C1 + [H] (hydrogen atom), 415
N-H: [NH]CC1CCCC(N)C1 + [H] (hydrogen atom), 415
C-H: NCC1[CH]C(N)CCC1 + [H] (hydrogen atom), 418
C-H: NCC1CC[CH]C(N)C1 + [H] (hydrogen atom), 419
N-H: [NH]C1CCCC(CN)C1 + [H] (hydrogen atom), 421

**NCC1CCCC(O)C1**

C-C: [CH2]N + OC1C[CH]CCC1, 341
C-N: [NH2] (amino radical) + [CH2]C1CCCC(O)C1, 360
C-H: N[CH]C1CCCC(O)C1 + [H] (hydrogen atom), 391
C-H: NCC1CCC[C](O)C1 + [H] (hydrogen atom), 393
C-O: NCC1C[CH]CCC1 + [OH] (hydroxyl radical), 402
C-H: NC[C]1CCCC(O)C1 + [H] (hydrogen atom), 408
C-H: NCC1C[CH]CC(O)C1 + [H] (hydrogen atom), 416
C-H: NCC1[CH]CCC(O)C1 + [H] (hydrogen atom), 416
N-H: [NH]CC1CCCC(O)C1 + [H] (hydrogen atom), 416
C-H: NCC1[CH]C(O)CCC1 + [H] (hydrogen atom), 418
C-H: NCC1CC[CH]C(O)C1 + [H] (hydrogen atom), 418
O-H: NCC1CCCC([O])C1 + [H] (hydrogen atom), 443

**NCC1CCCC(S)C1**

C-S: NCC1C[CH]CCC1 + [SH] (sulfanyl radical), 314
C-C: [CH2]N + SC1C[CH]CCC1, 341
C-N: [NH2] (amino radical) + [CH2]C1CCCC(S)C1, 358
S-H: NCC1CCCC([S])C1 + [H] (hydrogen atom), 367
C-H: N[CH]C1CCCC(S)C1 + [H] (hydrogen atom), 386
C-H: NCC1CCC[C](S)C1 + [H] (hydrogen atom), 390
C-H: NC[C]1CCCC(S)C1 + [H] (hydrogen atom), 408
C-H: NCC1CC[CH]C(S)C1 + [H] (hydrogen atom), 413
C-H: NCC1C[CH]CC(S)C1 + [H] (hydrogen atom), 414
N-H: [NH]CC1CCCC(S)C1 + [H] (hydrogen atom), 416
C-H: NCC1[CH]CCC(S)C1 + [H] (hydrogen atom), 416
C-H: NCC1[CH]C(S)CCC1 + [H] (hydrogen atom), 417

**O=CC1CCCC(F)C1**

C-C: [CH]=O (formyl radical) + FC1C[CH]CCC1, 346
C-H: O=C[C]1CCCC(F)C1 + [H] (hydrogen atom), 367
C-H: O=[C]C1CCCC(F)C1 + [H] (hydrogen atom), 374
C-H: O=CC1CCC[C](F)C1 + [H] (hydrogen atom), 413
C-H: O=CC1[CH]CCC(F)C1 + [H] (hydrogen atom), 416
C-H: O=CC1C[CH]CC(F)C1 + [H] (hydrogen atom), 417
C-H: O=CC1CC[CH]C(F)C1 + [H] (hydrogen atom), 420
C-H: O=CC1[CH]C(F)CCC1 + [H] (hydrogen atom), 423
C-F: O=CC1C[CH]CCC1 + [F] (fluorine atom), 483

**O=CC1CCCC(O)C1**

C-C: [CH]=O (formyl radical) + OC1C[CH]CCC1, 346
C-H: O=C[C]1CCCC(O)C1 + [H] (hydrogen atom), 362
C-H: O=[C]C1CCCC(O)C1 + [H] (hydrogen atom), 374
C-H: O=CC1CCC[C](O)C1 + [H] (hydrogen atom), 394
C-O: O=CC1C[CH]CCC1 + [OH] (hydroxyl radical), 401
C-H: O=CC1[CH]CCC(O)C1 + [H] (hydrogen atom), 412
C-H: O=CC1C[CH]CC(O)C1 + [H] (hydrogen atom), 415
C-H: O=CC1CC[CH]C(O)C1 + [H] (hydrogen atom), 418
C-H: O=CC1[CH]C(O)CCC1 + [H] (hydrogen atom), 420
O-H: [O]C1CCCC(C=O)C1 + [H] (hydrogen atom), 444

**O=CC1CCCC(S)C1**

C-S: O=CC1C[CH]CCC1 + [SH] (sulfanyl radical), 312
C-C: [CH]=O (formyl radical) + SC1C[CH]CCC1, 345
C-H: O=C[C]1CCCC(S)C1 + [H] (hydrogen atom), 364
S-H: O=CC1CCCC([S])C1 + [H] (hydrogen atom), 367
C-H: O=[C]C1CCCC(S)C1 + [H] (hydrogen atom), 374
C-H: O=CC1CCC[C](S)C1 + [H] (hydrogen atom), 389
C-H: O=CC1[CH]C(S)CCC1 + [H] (hydrogen atom), 413
C-H: O=CC1C[CH]CC(S)C1 + [H] (hydrogen atom), 414
C-H: O=CC1[CH]CCC(S)C1 + [H] (hydrogen atom), 416
C-H: O=CC1CC[CH]C(S)C1 + [H] (hydrogen atom), 417

**O=NOC1CCCCC1**

N-O: [N]=O + [O]C1CCCCC1, 178
C-O: [O]N=O + [CH]1CCCCC1, 260
C-H: O=NOC1C[CH]CCC1 + [H] (hydrogen atom), 415
C-H: O=NOC1CC[CH]CC1 + [H] (hydrogen atom), 416
C-H: O=NOC1[CH]CCCC1 + [H] (hydrogen atom), 419